Bond dissociation enthalpy by substituent (calculated, gas phase, 298.15 K, ±3 kJ/mol)

substituent	molecule	product	bond dissociation enthalpy (kJ/mol)
dimethylamino	CN(C)c1ccncc1Cc1ccccc1	CN(C)c1c[c]ncc1Cc1ccccc1 + [H]	449
methyl	Cc1ccncc1Cc1ccccc1	Cc1c[c]ncc1Cc1ccccc1 + [H]	449
amino	Nc1ccncc1Cc1ccccc1	Nc1c[c]ncc1Cc1ccccc1 + [H]	449
ethyl	CCc1ccncc1Cc1ccccc1	CCc1c[c]ncc1Cc1ccccc1 + [H]	450
tert-butyl	CC(C)(C)c1ccncc1Cc1ccccc1	CC(C)(C)c1c[c]ncc1Cc1ccccc1 + [H]	450
chloro	Clc1ccncc1Cc1ccccc1	Clc1c[c]ncc1Cc1ccccc1 + [H]	451
fluoro	Fc1ccncc1Cc1ccccc1	Fc1c[c]ncc1Cc1ccccc1 + [H]	451
trifluoromethyl	FC(F)(F)c1ccncc1Cc1ccccc1	FC(F)(F)c1c[c]ncc1Cc1ccccc1 + [H]	452